# Geometry and vibrations of CS[C@H]1CC[C@H]1O[C@H]1CCC[C@@H]2C[C@@H]2C1, C13H22OS (computed, gas phase, Å, at the energy minimum)

Frequencies (harmonic, cm-1): 27, 43, 70, 91, 114, 132, 148, 178, 183, 234, 248, 267, 306, 335, 355, 380, 420, 432, 480, 541, 559, 598, 661, 718, 729, 743, 762, 792, 817, 837, 888, 903, 906, 927, 935, 966, 976, 979, 982, 997, 1010, 1035, 1046, 1053, 1070, 1080, 1115, 1128, 1140, 1142, 1166, 1175, 1178, 1195, 1202, 1245, 1250, 1254, 1262, 1264, 1275, 1281, 1310, 1318, 1350, 1350, 1358, 1388, 1392, 1401, 1407, 1412, 1429, 1442, 1476, 1479, 1482, 1491, 1492, 1499, 1499, 1502, 1518, 2996, 3005, 3012, 3024, 3026, 3028, 3038, 3053, 3059, 3070, 3070, 3074, 3081, 3085, 3122, 3126, 3137, 3142, 3146, 3149, 3151, 3233
Zero-point energy: 8.991 eV
Entropy at 298.15 K (vibrations below 60 cm^-1 counted as 60): 517.6 J/(mol K)
Rotational constants (GHz): 0.966, 0.311, 0.263

37
C13H22OS
C -1.2595 1.6327 -0.2951
C 2.1291 -2.2570 0.5395
H -1.3624 -2.2902 0.3022
H 0.5508 0.0644 0.1903
H -0.5089 -1.7354 -1.1257
C -0.5409 -0.3080 2.0137
H 0.5174 -0.4188 3.8583
H -1.4283 -0.8771 2.3049
H -3.1154 2.9061 -0.3210
H 1.5654 -0.2581 2.4746
C -1.3446 3.2315 -1.7124
C -0.3841 -0.4157 0.5044
H -2.9313 1.7265 -1.6445
C -0.4308 -1.8310 -0.0416
H 0.6890 -3.6509 -0.3302
H 2.9563 -2.7787 0.0822
H -0.9638 2.1098 0.6460
H -0.0296 -2.7452 3.2358
C 0.8915 -2.2677 2.8871
C -2.4058 2.3923 -0.9637
H 0.6963 2.4288 -1.1406
H -0.7467 0.7371 2.2552
H 0.2598 2.7250 -4.2054
H 1.7486 2.0975 -3.4573
H 1.6516 -3.9798 1.8006
C 1.3445 -2.9569 1.6202
C 0.7303 -2.7475 0.2653
H 2.2760 -1.1921 0.6372
S -0.1938 0.8706 -2.7214
H -1.0942 4.1472 -1.1780
C -0.3081 2.1169 -1.4272
H 1.6447 -2.4650 3.6540
H -1.5368 3.4635 -2.7569
C 0.7874 1.8266 -3.8906
O -1.4736 0.2644 -0.1328
C 0.6632 -0.7616 2.8324
H 0.9565 1.1955 -4.7598